## Computed tautomeric equilibria (gas phase, 298.15 K, from a machine-learned potential, ±2 kJ/mol)

tautomer A: tautomer B, ΔH (A to B) (kJ/mol), ΔG (A to B) (kJ/mol)
C=CCNC=Cc1ccco1: C=CCN=CCc1ccco1, 11, 9
C=CCNC=Cc1ccncc1: C=CCN=CC=C1C=CNC=C1, 58, 58
C=CCNC=Cc1ccncc1: C=CCN=CCc1ccncc1, 3, 3
C=CNC(Br)C=C: C=CC(Br)N=CC, -8, -11